## Interaction energies, computed (gas phase, molecules kept rigid in the shapes that they have in contact, zero with the same shapes far apart, from a machine-learned potential, ±0.1 kcal/mol)

### hydrogen chloride (Cl) and toluene (Cc1ccccc1), Cl···C

distance (Å): interaction energy (kcal/mol)
- 3.33: -2.4
- 3.53: -4.0
- 3.73: -4.4
- 3.93: -4.2
- 4.13: -3.7
- 4.43: -2.9
- 4.73: -2.3
- 5.23: -1.5
- 5.73: -1.0
- 6.73: -0.4
- 7.73: -0.2
- 9.73: -0.1

### trimethylamine (CN(C)C) and formaldehyde (C=O), N···C

- 2.28: -2.5
- 2.48: -4.7
- 2.68: -5.2
- 2.88: -4.9
- 3.08: -4.3
- 3.38: -3.3
- 3.68: -2.5
- 4.18: -1.5
- 4.68: -0.9
- 5.68: -0.4
- 6.68: -0.2
- 8.68: -0.1

### methanethiol (CS) and cyclopentane (C1CCCC1), S···C

- 3.64: -0.9
- 3.84: -2.1
- 4.04: -2.4
- 4.24: -2.2
- 4.44: -1.9
- 4.74: -1.4
- 5.04: -1.0
- 5.54: -0.5
- 6.04: -0.3
- 7.04: -0.1
- 8.04: -0.1
- 10.04: 0.0